Bond dissociation enthalpies of OC(C1CCCCC1)C1CCCNC1 (computed, isolated molecules, 298.15 K, ±2 kJ/mol):

bond: radicals formed, bond dissociation enthalpy (kJ/mol)
O-H: [O]C(C1CCCCC1)C1CCCNC1 + [H], 439
C-H: OC(C1CCCCC1)C1C[CH]CNC1 + [H], 419
C-H: OC(C1[CH]CCNC1)C1CCCCC1 + [H], 415
C-H: OC(C1C[CH]CCC1)C1CCCNC1 + [H], 414
C-H: OC(C1CC[CH]CC1)C1CCCNC1 + [H], 414
C-H: OC(C1[CH]CCCC1)C1CCCNC1 + [H], 412
C-H: OC([C]1CCCCC1)C1CCCNC1 + [H], 409
C-H: OC([C]1CCCNC1)C1CCCCC1 + [H], 406
N-H: OC(C1CCCCC1)C1CCC[N]C1 + [H], 398
C-O: [OH] + [CH](C1CCCCC1)C1CCCNC1, 396
C-H: OC(C1CCCCC1)C1CC[CH]NC1 + [H], 387
C-H: OC(C1[CH]NCCC1)C1CCCCC1 + [H], 387
C-H: O[C](C1CCCCC1)C1CCCNC1 + [H], 379
C-C: O[CH]C1CCCCC1 + [CH]1CCCNC1, 361
C-C: O[CH]C1CCCNC1 + [CH]1CCCCC1, 340